Enthalpies of isomers (computed, isolated molecules, 298.15 K)

**C4H10N4O2 (±0.8 kJ/mol)**

isomer	enthalpy above the lowest of these (kJ/mol)
NN[C@H]1CC[C@]1(N)[N+](=O)[O-]	0.0
NN[C@H]1CC[C@@]1(N)[N+](=O)[O-]	4.1

**C13H19BrN4O3S2 (±1.4 kJ/mol)**

isomer	enthalpy above the lowest of these (kJ/mol)
CN(C)c1ncncc1S(=O)(=O)CC[C@H]1C[C@H]2S[C@@H](Br)N[C@H]2O1	0.0
CN(C)c1ncncc1S(=O)(=O)CC[C@H]1C[C@@H]2S[C@H](Br)N[C@@H]2O1	0.1
CN(C)c1ncncc1S(=O)(=O)CC[C@H]1C[C@@H]2S[C@H](Br)N[C@H]2O1	75.2

**C11H20ClN3O3S (±1.2 kJ/mol)**

isomer	enthalpy above the lowest of these (kJ/mol)
N#CO[C@](O)(CO)[C@]1(Cl)C[C@H](CN)SCC[C@@H]1CN	0.0
N#CO[C@](O)(CO)[C@]1(Cl)C[C@H](CN)SCC[C@H]1CN	14.5
N#CO[C@](O)(CO)[C@]1(Cl)C[C@@H](CN)SCC[C@@H]1CN	24.5
N#CO[C@](O)(CO)[C@]1(Cl)C[C@@H](CN)SCC[C@H]1CN	32.0

**C17H22N4O (±4 kJ/mol)**

isomer	enthalpy above the lowest of these (kJ/mol)
CC(C)(C)c1nccc2c1NCC[C@H]2C(=O)Nc1cc[nH]c1	0.0
O=C(C[C@H]1CCCCN1)c1ncnn1CCc1ccccc1	54.5
CN[C@]1(OC)CCNC[C@@H]1/N=C/c1cccc2ncccc12	135.3

**C14H22N2O3S (±1.3 kJ/mol)**

isomer	enthalpy above the lowest of these (kJ/mol)
CC(=O)N[C@H]1C[C@H](C(N)=O)[C@H]2CCSC[C@]23COC[C@H]13	0.0
CC(=O)N[C@H]1C[C@H](C(N)=O)[C@H]2CCSC[C@@]23COC[C@@H]13	2.2
CC(=O)N[C@H]1C[C@@H](C(N)=O)[C@H]2CCSC[C@]23COC[C@H]13	13.6
CC(=O)N[C@H]1C[C@H](C(N)=O)[C@H]2CCSC[C@@]23COC[C@H]13	78.4

**C11H11NO2 (±3 kJ/mol)**

isomer	enthalpy above the lowest of these (kJ/mol)
CC(=O)c1cc2cccc(CO)c2[nH]1	0.0
N#CC/C=C(\O)COc1ccccc1	144.3
CC#CCC(=O)OCc1ccncc1	191.2
C#CCOc1cccc(NC(C)=O)c1	203.4
C#CC[C@H](N=O)c1ccc(OC)cc1	463.4